Computed bonds broken and formed (isolated molecules, 298.15 K, bond dissociation enthalpies in kJ/mol, machine-learned potential, ±2 kJ/mol)

O=C(O)c1c[nH]c(C(=O)O)n1 + water, O -> hydrogen peroxide, OO + O=Cc1nc(C(=O)O)c[nH]1; broken O-C in O=C(O)c1c[nH]c(C(=O)O)n1 466.6, O-H in water, O 496.4; formed O-O in hydrogen peroxide, OO 209.5, C-H in O=Cc1nc(C(=O)O)c[nH]1 395.3; ΔH 963.0 - 604.8 = 358.2 kJ/mol